**Conformers of CCOB(O)[C@@]1(C(=O)O)CC[C@@H](/N=C/c2cc[nH]n2)[C@H]1C(F)(F)Br (computed, gas phase, atoms numbered as in the SMILES, hydrogens last, ±0.004 eV)**

| conformer | shape | energy above the lowest (eV) |
| --- | --- | --- |
| 1 | C1-C2-O3-B4 175°; C2-O3-B4-O5 -3°; O3-B4-O5-H30 177°; O3-B4-C6-C7 -1°; B4-C6-C7-O8 -172°; hydrogen bond O5-H···N13 1.78 Å; hydrogen bond O9-H···O3 1.70 Å | 0.000 |
| 2 | C1-C2-O3-B4 -85°; C2-O3-B4-O5 -4°; O3-B4-O5-H30 166°; O3-B4-C6-C7 12°; B4-C6-C7-O8 -119°; hydrogen bond O5-H···N13 1.87 Å | 0.032 |
| 3 | C1-C2-O3-B4 -147°; C2-O3-B4-O5 -5°; O3-B4-O5-H30 164°; O3-B4-C6-C7 17°; B4-C6-C7-O8 -128°; hydrogen bond O5-H···N13 1.88 Å | 0.095 |
| 4 | C1-C2-O3-B4 176°; C2-O3-B4-O5 -2°; O3-B4-O5-H30 171°; O3-B4-C6-C7 11°; B4-C6-C7-O8 82°; hydrogen bond O5-H···N13 2.01 Å | 0.231 |
| 5 | C1-C2-O3-B4 -150°; C2-O3-B4-O5 171°; O3-B4-O5-H30 -175°; O3-B4-C6-C7 -38°; B4-C6-C7-O8 139°; hydrogen bond O5-H···N13 1.77 Å | 0.436 |